A distorted molecule: computed positions (Å) and forces (eV/Å, ±0.009); atoms in the order of the SMILES, hydrogens last

**O=[N+]([O-])OCC(F)(F)F**

Energy above the relaxed shape: 6.85 eV

atom,x (Å),y (Å),z (Å),Fx (eV/Å),Fy (eV/Å),Fz (eV/Å)
O1,-2.88,-0.76,-0.07,-14.25,-2.26,5.99
N2,-1.89,-0.58,-0.39,12.03,2.72,-5.28
O3,-1.33,-1.02,-1.37,1.31,0.23,0.16
O4,-1.18,0.59,0.42,1.86,-2.74,-1.77
C5,0.18,0.55,-0.10,1.83,7.43,-1.70
C6,1.34,-0.13,0.71,-3.25,-1.14,-31.86
F7,2.48,0.17,0.28,4.42,0.97,-1.85
F8,1.19,-0.01,1.72,-3.28,5.29,36.86
F9,0.99,-1.30,0.39,0.63,-8.27,-1.90
H10,0.47,1.74,0.07,-0.76,-2.44,-0.78
H11,0.28,0.37,-1.23,-0.53,0.22,2.12